Geometry (computed, isolated molecules, Å, at the energy minimum)

20
C6H8N4O2
C -1.0342 -0.4841 4.1480
C -0.4394 0.2363 0.5994
H 1.8368 -0.4115 -3.8105
N -0.3709 -0.3022 1.8413
H 1.6226 -1.0768 -1.7012
H -0.3455 -1.2948 4.3253
O -0.4248 1.2822 -2.1362
C 0.4436 0.4435 -2.3794
H -1.1254 1.4297 -0.6256
O -1.2840 1.2235 0.3281
H -1.8095 0.9012 2.7265
H -1.6537 -0.1285 4.9547
N 1.0702 -1.3884 0.7030
H 0.2438 0.0438 -4.4456
N 0.5526 -1.2917 1.8921
C -1.1370 0.0891 2.9537
N 0.9108 -0.4118 -1.4507
H 1.4127 1.2961 -4.0533
C 0.4950 -0.4770 -0.1155
C 1.0362 0.3213 -3.7541

Structure: C=Cn1nnc(NC(C)=O)c1O

33
C16H16O
H 1.4811 -1.1527 1.7333
C 0.6009 -1.4742 -1.0759
H 1.9931 2.9251 2.9423
C -0.8127 -3.3902 -1.4389
H -0.9702 2.3503 0.5214
H 2.6900 -1.6286 -0.6842
C 1.7187 0.8423 2.4834
H 2.2749 -0.3974 -1.8594
C 1.9979 2.1702 2.1688
H -0.9239 -4.4548 -1.5915
H 1.4963 0.5632 3.5038
C 2.0020 0.2128 0.1629
H -2.1399 1.4011 -1.3972
C -0.5346 -0.6608 -1.0343
H 1.3335 -3.4777 -1.2977
H 2.4975 3.5463 0.6001
O -2.9593 -0.4988 -1.1711
C 1.7180 -0.1250 1.4881
C 2.2798 2.5182 0.8544
H -0.4080 0.3929 -0.8453
H 2.5000 1.8186 -1.1647
H -2.9323 -2.9991 -1.5090
C 0.4592 -2.8410 -1.2753
H -3.8671 1.2688 -1.0599
C -1.9396 -2.5883 -1.3960
C -2.6289 1.0518 0.6648
C -1.6633 1.8203 1.1637
C -2.8867 0.8746 -0.7984
H -3.2961 0.5110 1.3263
C 1.9664 -0.8441 -0.9116
C -1.7989 -1.2141 -1.1910
H -1.5285 1.9365 2.2291
C 2.2809 1.5426 -0.1408

Structure: C=CCOc1cccc(Cc2ccccc2)c1

18
C4H10O3Si
H 0.4778 2.6902 0.7551
C -0.2828 -0.3671 -0.3735
H -0.9448 -0.0158 -2.4975
H 1.1416 -1.7938 2.4222
H -0.5866 3.5655 -1.2242
Si 0.1458 2.4229 -0.6600
O -1.3342 0.8128 -2.1808
O 0.3765 -2.9727 0.9812
C -0.0234 -0.5765 1.0957
O 0.0425 -1.1882 -1.2150
H 1.3795 2.1574 -1.4201
H 1.8759 -1.5499 0.8366
H 0.3517 0.3515 1.5338
C 0.9311 -1.7304 1.3569
H -1.8626 1.0258 -0.1924
H 0.2694 -2.9396 0.0259
H -0.9860 -0.7821 1.5721
C -0.9715 0.8899 -0.8158

Structure: O=C(CCO)[C@H](O)[SiH3]

27
C10H14O3
H -0.0407 2.8470 -4.0562
H -1.2128 1.0266 -0.0760
H 1.2418 0.8613 -0.0714
H 1.9803 1.1359 3.3390
C -0.3527 -1.5946 1.7167
O -0.1813 2.5777 -1.5149
C 1.9068 -0.6048 2.1537
H -1.1709 1.4829 -4.2568
O 0.0050 -2.6143 2.2611
C -1.5997 -1.0717 -0.3839
H -2.2515 -0.6467 1.6272
C -0.2428 1.8143 -3.7968
C -0.7364 0.1622 -0.5420
O -0.6310 0.4161 -1.9547
H 2.4239 -1.5056 1.8459
C -0.3393 1.6846 -2.3068
C 0.6450 -0.0402 0.0557
H 0.0659 0.4558 2.0606
H -1.1411 -1.8951 -0.9353
H 3.4718 0.0480 3.4016
C -1.7232 -1.4434 1.0959
C 0.5561 -0.3836 1.5547
H 1.1431 -0.8554 -0.4766
H 0.5555 1.1730 -4.1646
H -2.2720 -2.3717 1.2325
H -2.5835 -0.8950 -0.8166
C 2.4839 0.2369 3.0081

Structure: C=C[C@H]1C[C@@H](OC(C)=O)CCC1=O

18
C5H10N2O
C -2.7617 0.2660 0.2684
C 0.6794 0.0443 -0.2331
H -0.9598 -0.2243 -1.5608
H -3.4725 0.5505 1.0303
H 1.9471 -1.5993 1.5739
C 0.8539 -1.4490 -0.1207
N 1.9988 -1.9364 0.6211
O 1.2798 2.1543 0.1010
H -1.3513 1.7296 0.7869
N 1.5874 0.7874 0.2675
H -3.0296 -0.5582 -0.3802
H -0.0584 -1.8537 0.3250
C -1.6044 0.9093 0.1268
H 0.8908 -1.8536 -1.1356
C -0.5692 0.5516 -0.9011
H -0.3193 1.4272 -1.4995
H 2.8414 -1.5245 0.2414
H 2.0475 2.5787 0.4886

Structure: C=CC/C(CN)=N\O